**Conformers (computed, gas phase, atoms numbered as in the SMILES, hydrogens last, machine-learned potential, ±0.004 eV)**

O/N=C/[C@]12CCC[C@H]1C[C@H](/N=C\c1ocnc1F)CC2

conformer: shape | relative energy (eV)
1: H21-O1-N2-C3 179°; N2-C3-C4-C5 -117°; C9-C10-N11-C12 138°; N11-C12-C13-O14 -158°; C3 on C4 axial; C5 on C4 equatorial; C7 on C8 axial; N11 on C10 equatorial | 0.000
2: H21-O1-N2-C3 179°; N2-C3-C4-C5 -116°; C9-C10-N11-C12 108°; N11-C12-C13-O14 153°; C3 on C4 axial; C5 on C4 equatorial; C7 on C8 axial; N11 on C10 equatorial | 0.005
3: H21-O1-N2-C3 -179°; N2-C3-C4-C5 112°; C9-C10-N11-C12 149°; N11-C12-C13-O14 8°; C3 on C4 axial; C5 on C4 equatorial; C7 on C8 axial; N11 on C10 equatorial | 0.024
4: H21-O1-N2-C3 180°; N2-C3-C4-C5 -4°; C9-C10-N11-C12 104°; N11-C12-C13-O14 156°; C3 on C4 equatorial; C5 on C4 axial; C7 on C8 equatorial; N11 on C10 axial | 0.031
5: H21-O1-N2-C3 -180°; N2-C3-C4-C5 116°; C9-C10-N11-C12 152°; N11-C12-C13-O14 7°; C3 on C4 equatorial; C5 on C4 axial; C7 on C8 equatorial; N11 on C10 axial | 0.084

O/N=C/[C@]12CCCC[C@H](S)[C@]1(O)CNCS2

1: H17-O1-N2-C3 -178°; N2-C3-C4-C5 140°; C8-C9-S10-H28 -66°; C9-C11-O12-H29 169°; C3 on C4 axial; C5 on C4 equatorial; C9 on C11 equatorial; O12 on C11 axial | 0.000
2: H17-O1-N2-C3 -179°; N2-C3-C4-C5 144°; C8-C9-S10-H28 -67°; C9-C11-O12-H29 -158°; C3 on C4 axial; C5 on C4 equatorial; C9 on C11 equatorial; O12 on C11 axial; hydrogen bond O12-H···N14 2.18 Å | 0.024
3: H17-O1-N2-C3 179°; N2-C3-C4-C5 6°; C8-C9-S10-H28 -51°; C9-C11-O12-H29 166°; C3 on C4 axial; C5 on C4 equatorial; C9 on C11 equatorial; O12 on C11 axial | 0.034
4: H17-O1-N2-C3 -180°; N2-C3-C4-C5 1°; C8-C9-S10-H28 155°; C9-C11-O12-H29 166°; C3 on C4 axial; C5 on C4 equatorial; C9 on C11 equatorial; O12 on C11 axial | 0.049
5: H17-O1-N2-C3 -178°; N2-C3-C4-C5 149°; C8-C9-S10-H28 -70°; C9-C11-O12-H29 -66°; C3 on C4 axial; C5 on C4 equatorial; C9 on C11 equatorial; O12 on C11 axial | 0.134

O/N=C/[C@]12CCCC[C@@H](S)[C@]1(O)CNCS2

1: H17-O1-N2-C3 -179°; N2-C3-C4-C5 133°; C8-C9-S10-H28 69°; C9-C11-O12-H29 165°; C3 on C4 axial; C5 on C4 equatorial; C9 on C11 equatorial; O12 on C11 axial | 0.000
2: H17-O1-N2-C3 -179°; N2-C3-C4-C5 133°; C8-C9-S10-H28 -76°; C9-C11-O12-H29 167°; C3 on C4 axial; C5 on C4 equatorial; C9 on C11 equatorial; O12 on C11 axial | 0.066
3: H17-O1-N2-C3 -180°; N2-C3-C4-C5 138°; C8-C9-S10-H28 -162°; C9-C11-O12-H29 -45°; C3 on C4 axial; C5 on C4 equatorial; C9 on C11 equatorial; O12 on C11 axial | 0.073
4: H17-O1-N2-C3 179°; N2-C3-C4-C5 137°; C8-C9-S10-H28 -161°; C9-C11-O12-H29 165°; C3 on C4 axial; C5 on C4 equatorial; C9 on C11 equatorial; O12 on C11 axial | 0.118
5: H17-O1-N2-C3 179°; N2-C3-C4-C5 -40°; C8-C9-S10-H28 71°; C9-C11-O12-H29 163°; C3 on C4 axial; C5 on C4 equatorial; C9 on C11 equatorial; O12 on C11 axial | 0.131

O/N=C/[C@]12CCCC[C@@H](S)[C@@]1(O)CNCS2

1: H17-O1-N2-C3 178°; N2-C3-C4-C5 143°; C8-C9-S10-H28 132°; C9-C11-O12-H29 -177°; hydrogen bond O12-H···N2 1.89 Å; hydrogen bond N14-H···N2 2.25 Å | 0.000
2: H17-O1-N2-C3 -178°; N2-C3-C4-C5 -123°; C8-C9-S10-H28 126°; C9-C11-O12-H29 58° | 0.115
3: H17-O1-N2-C3 -178°; N2-C3-C4-C5 -120°; C8-C9-S10-H28 -57°; C9-C11-O12-H29 62° | 0.122
4: H17-O1-N2-C3 -179°; N2-C3-C4-C5 -114°; C8-C9-S10-H28 70°; C9-C11-O12-H29 72°; C3 on C4 axial; C5 on C4 equatorial; C9 on C11 axial; O12 on C11 equatorial | 0.139
5: H17-O1-N2-C3 -178°; N2-C3-C4-C5 -125°; C8-C9-S10-H28 70°; C9-C11-O12-H29 154°; C3 on C4 axial; C5 on C4 equatorial; C9 on C11 axial; O12 on C11 equatorial | 0.142

O/N=C\[C@]12CCCC[C@H]1CCCO2

1: H14-O1-N2-C3 -19°; N2-C3-C4-C5 -74°; C3 on C4 axial; O13 on C4 equatorial; C10 on C9 axial; C3 on C4 equatorial; C5 on C4 axial; C8 on C9 equatorial; hydrogen bond O1-H···O13 1.78 Å | 0.000
2: H14-O1-N2-C3 -179°; N2-C3-C4-C5 -57°; C3 on C4 axial; O13 on C4 equatorial; C10 on C9 axial; C3 on C4 equatorial; C5 on C4 axial; C8 on C9 equatorial | 0.041
3: H14-O1-N2-C3 180°; N2-C3-C4-C5 -177°; C3 on C4 axial; O13 on C4 equatorial; C10 on C9 axial; C3 on C4 equatorial; C5 on C4 axial; C8 on C9 equatorial | 0.045
4: H14-O1-N2-C3 -12°; N2-C3-C4-C5 -74°; hydrogen bond O1-H···O13 1.81 Å | 0.084
5: H14-O1-N2-C3 -179°; N2-C3-C4-C5 63° | 0.131

O/N=C/[C@]12CCCC[C@H]1NCC2

1: H13-O1-N2-C3 -180°; N2-C3-C4-C5 -5°; C3 on C4 axial; C12 on C4 equatorial; N10 on C9 axial | 0.000
2: H13-O1-N2-C3 -180°; N2-C3-C4-C5 -6°; C3 on C4 axial; C12 on C4 equatorial; N10 on C9 axial | 0.011
3: H13-O1-N2-C3 180°; N2-C3-C4-C5 121°; C3 on C4 axial; C12 on C4 equatorial; N10 on C9 axial | 0.014
4: H13-O1-N2-C3 -180°; N2-C3-C4-C5 122°; C3 on C4 axial; C12 on C4 equatorial; N10 on C9 axial | 0.015
5: H13-O1-N2-C3 -180°; N2-C3-C4-C5 -119°; C3 on C4 axial; C12 on C4 equatorial; N10 on C9 axial | 0.047